Deprotonation enthalpies of N#CC1CCCC1CN (calculated, isolated molecules, 298.15 K, from a machine-learned potential, ±0.5 kcal/mol):

ion formed: atom | deprotonation enthalpy (kcal/mol)
N#C[C-]1CCCC1CN: C | 369.4
N#CC1CCCC1C[NH-]: N | 382.5